Bond strengths of NCCC(=O)NCC1CC1, calculated (gas phase, 298.15 K, ±0.02 eV):

| bond | radicals formed | bond dissociation enthalpy (eV) |
| --- | --- | --- |
| C-N | [NH2] + [CH2]CC(=O)NCC1CC1 | 3.831 |
| C-C | [CH2]N + [CH2]C(=O)NCC1CC1 | 3.530 |
| C-C | [CH2]CN + O=[C]NCC1CC1 | 3.907 |
| C-N | NCC[C]=O + [NH]CC1CC1 | 4.249 |
| C-N | [NH]C(=O)CCN + [CH2]C1CC1 | 4.094 |
| C-C | [CH2]NC(=O)CCN + [CH]1CC1 | 3.976 |
| N-H | [NH]CCC(=O)NCC1CC1 + [H] | 4.353 |
| C-H | N[CH]CC(=O)NCC1CC1 + [H] | 4.002 |
| C-H | NC[CH]C(=O)NCC1CC1 + [H] | 4.188 |
| N-H | NCCC(=O)[N]CC1CC1 + [H] | 4.695 |
| C-H | NCCC(=O)N[CH]C1CC1 + [H] | 3.972 |
| C-H | NCCC(=O)NC[C]1CC1 + [H] | 4.623 |
| C-H | NCCC(=O)NCC1[CH]C1 + [H] | 4.716 |